**Bond dissociation enthalpies (computed, isolated molecules, 298.15 K, machine-learned potential, ±2 kJ/mol)**

O=CC1CNC(F)C1:

bond,radicals formed,bond dissociation enthalpy (kJ/mol)
C-C,[CH]=O + FC1C[CH]CN1,339.8
C-F,O=CC1C[CH]NC1 + [F],481.0
C-H,O=[C]C1CNC(F)C1 + [H],375.4
C-H,O=C[C]1CNC(F)C1 + [H],367.0
C-H,O=CC1[CH]NC(F)C1 + [H],385.2
N-H,O=CC1C[N]C(F)C1 + [H],421.1
C-H,O=CC1CN[C](F)C1 + [H],416.1
C-H,O=CC1[CH]C(F)NC1 + [H],415.7

C=CCC(=O)NCSC:

bond,radicals formed,bond dissociation enthalpy (kJ/mol)
C-C,[CH]=C + [CH2]C(=O)NCSC,407.1
C-C,[CH2]C=C + CSCN[C]=O,308.1
C-N,C=CC[C]=O + CSC[NH],408.1
C-N,C=CCC([NH])=O + [CH2]SC,379.5
C-S,[CH2]NC(=O)CC=C + C[S],281.8
C-S,C=CCC(=O)NC[S] + [CH3],314.5
C-H,[CH]=CCC(=O)NCSC + [H],466.0
C-H,C=[C]CC(=O)NCSC + [H],452.5
C-H,C=C[CH]C(=O)NCSC + [H],344.2
N-H,C=CCC(=O)[N]CSC + [H],453.6
C-H,C=CCC(=O)N[CH]SC + [H],382.5
C-H,[CH2]SCNC(=O)CC=C + [H],394.7